Electron affinities of radicals (calculated, gas phase, 298.15 K, machine-learned potential, ±0.5 kcal/mol):

| radical | anion | electron affinity (kcal/mol) |
| --- | --- | --- |
| N#CC1CCN([NH])C1 | N#CC1CCN([NH-])C1 | 16.4 |
| CCC1CC(=O)N([NH])C1 | CCC1CC(=O)N([NH-])C1 | 21.9 |
| N#C[C]1CCN(N)C1 | N#C[C-]1CCN(N)C1 | 32.7 |
| CCC1[CH]C(=O)N(N)C1 | CCC1[CH-]C(=O)N(N)C1 | 39.0 |
| CN([CH]S(C)=O)C=CC=O | CN(C=CC=O)[CH-]S(C)=O | 49.0 |
| [CH2]S(=O)CN(C)C=CC=O | [CH2-]S(=O)CN(C)C=CC=O | 55.5 |